## Bond strengths of O=C(O)N1C=CNC=C1, calculated (isolated molecules, 298.15 K, some bonds left out, from a machine-learned potential, ±0.5 kcal/mol)

bond: radicals formed | bond dissociation enthalpy (kcal/mol)
- C-N: O=[C]O + C1=CNC=C[N]1 | 64.7
- N-H: O=C(O)N1C=C[N]C=C1 + hydrogen atom, [H] | 67.9
- C-H: O=C(O)N1[C]=CNC=C1 + hydrogen atom, [H] | 97.7
- C-H: O=C(O)N1C=[C]NC=C1 + hydrogen atom, [H] | 106.8
- C-O: O=[C]N1C=CNC=C1 + hydroxyl radical, [OH] | 108.8